# Conformers, calculated (isolated molecules, atoms numbered as in the SMILES, hydrogens last, ±0.004 eV)

## O=C(OCC1CC1)c1cccc(F)c1

| conformer | shape | energy above the lowest (eV) |
| --- | --- | --- |
| 1 | O1-C2-O3-C4 -2°; C2-O3-C4-C5 -95°; O3-C4-C5-C6 84°; O1-C2-C8-C9 -2° | 0.000 |
| 2 | O1-C2-O3-C4 -1°; C2-O3-C4-C5 -79°; O3-C4-C5-C6 -146°; O1-C2-C8-C9 178° | 0.003 |
| 3 | O1-C2-O3-C4 0°; C2-O3-C4-C5 180°; O3-C4-C5-C6 82°; O1-C2-C8-C9 -1° | 0.005 |
| 4 | O1-C2-O3-C4 0°; C2-O3-C4-C5 179°; O3-C4-C5-C6 36°; O1-C2-C8-C9 0° | 0.044 |
| 5 | O1-C2-O3-C4 -2°; C2-O3-C4-C5 -128°; O3-C4-C5-C6 -33°; O1-C2-C8-C9 0° | 0.081 |

## O=C(OCCO)c1cccc(-c2ccccc2)c1

| conformer | shape | energy above the lowest (eV) |
| --- | --- | --- |
| 1 | O1-C2-O3-C4 5°; C2-O3-C4-C5 -74°; O3-C4-C5-O6 92°; C4-C5-O6-H23 -42°; O1-C2-C7-C8 0°; hydrogen bond O6-H···O1 1.91 Å | 0.000 |
| 2 | O1-C2-O3-C4 4°; C2-O3-C4-C5 -71°; O3-C4-C5-O6 96°; C4-C5-O6-H23 -47°; O1-C2-C7-C8 2°; hydrogen bond O6-H···O1 1.92 Å | 0.000 |
| 3 | O1-C2-O3-C4 1°; C2-O3-C4-C5 179°; O3-C4-C5-O6 -63°; C4-C5-O6-H23 56°; O1-C2-C7-C8 176° | 0.018 |
| 4 | O1-C2-O3-C4 -1°; C2-O3-C4-C5 -88°; O3-C4-C5-O6 -62°; C4-C5-O6-H23 59°; O1-C2-C7-C8 1° | 0.025 |

## O=C(OCCO)c1cccc(F)c1

| conformer | shape | energy above the lowest (eV) |
| --- | --- | --- |
| 1 | O1-C2-O3-C4 -4°; C2-O3-C4-C5 73°; O3-C4-C5-O6 -94°; C4-C5-O6-H18 45°; O1-C2-C7-C8 0°; hydrogen bond O6-H···O1 1.93 Å | 0.000 |
| 2 | O1-C2-O3-C4 0°; C2-O3-C4-C5 -180°; O3-C4-C5-O6 64°; C4-C5-O6-H18 -58°; O1-C2-C7-C8 2° | 0.016 |
| 3 | O1-C2-O3-C4 0°; C2-O3-C4-C5 -86°; O3-C4-C5-O6 -62°; C4-C5-O6-H18 60°; O1-C2-C7-C8 -176° | 0.024 |
| 4 | O1-C2-O3-C4 1°; C2-O3-C4-C5 82°; O3-C4-C5-O6 67°; C4-C5-O6-H18 -170°; O1-C2-C7-C8 -178° | 0.068 |
| 5 | O1-C2-O3-C4 -1°; C2-O3-C4-C5 83°; O3-C4-C5-O6 178°; C4-C5-O6-H18 75°; O1-C2-C7-C8 -2° | 0.074 |

## O=C(OCCc1ccccc1)c1cccc(F)c1

| conformer | shape | energy above the lowest (eV) |
| --- | --- | --- |
| 1 | O1-C2-O3-C4 -4°; C2-O3-C4-C5 -79°; O3-C4-C5-C6 -55°; C4-C5-C6-C7 -83°; O1-C2-C12-C13 -8° | 0.000 |
| 2 | O1-C2-O3-C4 -4°; C2-O3-C4-C5 -80°; O3-C4-C5-C6 -57°; C4-C5-C6-C7 -86°; O1-C2-C12-C13 172° | 0.002 |
| 3 | O1-C2-O3-C4 1°; C2-O3-C4-C5 81°; O3-C4-C5-C6 178°; C4-C5-C6-C7 84°; O1-C2-C12-C13 0° | 0.002 |
| 4 | O1-C2-O3-C4 -3°; C2-O3-C4-C5 -179°; O3-C4-C5-C6 61°; C4-C5-C6-C7 -97°; O1-C2-C12-C13 -7° | 0.007 |